# Reaction enthalpies from bond strengths, calculated (gas phase, 298.15 K, bond dissociation enthalpies in kJ/mol, machine-learned potential, ±2 kJ/mol)

NC(=O)PCc1cccs1 + CCl → Cc1cccs1 + NC(=O)PCCl; broken C-C in NC(=O)PCc1cccs1 441, C-Cl in CCl 350; formed C-C in Cc1cccs1 453, C-Cl in NC(=O)PCCl 326; ΔH 791 - 779 = 12 kJ/mol